## Calculated geometry (isolated molecules, Å, at the energy minimum)

31
C13H16O2
C -1.2084 -1.0563 4.4677
H 2.6160 0.2543 -0.5161
C 0.4506 -0.0410 -0.3475
C 1.7291 0.7854 -0.1749
H -0.7064 -2.6437 -4.0351
H 0.0665 -2.3451 -1.7114
O -0.9260 0.0359 3.5870
H -1.4046 -1.9600 3.8970
C -0.7666 0.7359 -3.8705
H 2.1729 2.1098 1.5113
H -2.0860 -0.7590 5.0296
C -0.3305 0.8991 -2.5618
O 0.8341 -1.1392 2.8471
H 2.3961 0.3985 1.8546
C -0.5242 0.6969 0.5735
H -1.4299 0.1310 0.7890
H -0.8236 1.6379 0.1086
C -0.9044 -0.5399 -4.4090
H -0.0356 1.8996 2.3279
C 0.3178 0.9972 1.8345
H 1.6451 1.6992 -0.7667
C -0.0239 -0.2066 -1.7647
H -0.9979 1.6044 -4.4715
C -0.6036 -1.6477 -3.6272
C 0.1477 -0.1485 2.7993
H -1.2418 -0.6667 -5.4279
H -0.3672 -1.2335 5.1323
C -0.1681 -1.4785 -2.3164
H -0.2273 1.8989 -2.1594
H 0.6282 -1.0335 0.0753
C 1.7721 1.1154 1.3256
SMILES: COC(=O)[C@H]1CC[C@H](c2ccccc2)C1

31
C13H16O2
O -1.9279 0.8012 1.0796
H -1.2705 -0.8406 -0.8791
O -1.3639 2.0698 2.8393
H -2.7362 2.4054 4.2748
H -2.8949 0.8172 3.4725
H -3.4183 2.2829 2.6290
C 1.0858 -0.6324 1.0254
C -2.6945 1.8758 3.3301
C -1.1040 1.4525 1.6746
C 1.2540 -2.1280 -3.5034
C 1.1822 0.5541 1.9749
H -0.4237 -3.1104 -4.4135
C -0.5587 -1.2047 -1.6103
H 0.0962 -1.0878 1.0931
C -0.9902 -2.0151 -2.6523
H -0.4166 1.3511 -0.7453
C 1.2634 0.0100 -0.3572
C 0.3362 1.6380 1.2688
H 1.1388 2.1674 -0.6884
H 0.6408 2.6354 1.5783
H 0.8387 0.3458 2.9873
C 0.7885 -0.8474 -1.4988
H 2.7294 -1.0445 -2.3821
H -2.0349 -2.2839 -2.7244
H 2.2150 0.9004 2.0369
H 2.3311 0.1951 -0.4990
C 1.6840 -1.3172 -2.4565
C -0.0853 -2.4805 -3.6029
H 1.8273 -1.4058 1.2206
C 0.5432 1.3772 -0.2348
H 1.9649 -2.4811 -4.2375
SMILES: COC(=O)[C@H]1CC[C@@H](c2ccccc2)C1